**Computed bond lengths and angles of FC(F)(F)CCc1ccc(Cl)cc1 (isolated molecules, atoms numbered as in the SMILES, hydrogens last)**

bond      length (Å)
F1-C2     1.338
C2-F3     1.340
C2-F4     1.340
C2-C5     1.503
C5-C6     1.528
C6-C7     1.504
C7:C8     1.394
C8:C9     1.390
C9:C10    1.388
C10-Cl11  1.731
C10:C12   1.388
C12:C13   1.390
C13:C7    1.394
C5-H14    1.089
C5-H15    1.089
C6-H16    1.090
C6-H17    1.090
C8-H18    1.083
C9-H19    1.080
C12-H20   1.080
C13-H21   1.083

angle        value (degrees)
F1-C2-F3     107.1
F1-C2-F4     107.1
F1-C2-C5     111.5
F3-C2-F4     107.0
F3-C2-C5     111.9
F4-C2-C5     111.9
C2-C5-C6     112.5
C5-C6-C7     110.9
C6-C7-C8     120.7
C6-C7-C13    120.7
C8-C7-C13    118.5
C7-C8-C9     121.2
C8-C9-C10    119.1
C9-C10-Cl11  119.5